Distorted molecules, calculated positions (Å) and forces (kJ/mol/Å, ±0.9). Atoms in the order of the SMILES, hydrogens last

**CC#CC[C@@H](CN)C1CC1**

Energy above the relaxed shape: 23.6 kJ/mol

{"atoms": ["C", "C", "C", "C", "C", "C", "N", "C", "C", "C", "H", "H", "H", "H", "H", "H", "H", "H", "H", "H", "H", "H", "H", "H", "H"],
 "positions": [[-1.27, -3.552, 2.13], [-0.894, -2.575, 1.123], [-0.601, -1.837, 0.235], [-0.251, -0.827, -0.771], [-0.059, 0.565, -0.205], [0.922, 0.611, 1.005], [2.209, 0.077, 0.554], [0.349, 1.532, -1.288], [-0.029, 2.96, -1.203], [-0.726, 2.059, -2.175], [-2.303, -3.894, 2.011], [-1.225, -3.102, 3.113], [-0.63, -4.425, 2.105], [-0.989, -0.809, -1.51], [0.709, -1.107, -1.232], [-1.028, 0.905, 0.197], [0.47, 0.095, 1.834], [1.085, 1.69, 1.237], [2.917, 0.334, 1.211], [2.163, -0.952, 0.613], [1.307, 1.318, -1.734], [-0.657, 3.29, -0.37], [0.691, 3.703, -1.567], [-1.755, 1.779, -2.035], [-0.459, 2.186, -3.263]],
 "forces": [[-48.7, -1.3, 18.8], [-40.8, -110.3, 79.2], [38.7, 128.9, -104.6], [161.1, -57.0, 101.5], [-18.1, 84.4, 122.6], [-4.5, 102.9, -162.1], [-31.9, -111.9, 16.6], [-12.7, -86.1, 37.0], [-21.8, 102.1, 40.9], [71.1, 29.9, -241.1], [17.8, 8.9, -17.8], [15.5, -0.5, 27.5], [16.6, -9.3, 2.3], [-103.2, 5.6, -124.8], [-32.1, -6.8, -8.9], [8.3, -3.1, -12.9], [-4.2, -19.3, 51.4], [-25.1, -76.9, 7.6], [47.9, 16.6, 32.7], [9.7, 66.5, -14.5], [6.8, -2.5, -10.1], [43.1, -10.8, -12.6], [-49.5, -34.3, 12.0], [-7.6, -2.6, 32.1], [-36.7, -13.0, 127.2]]}

**C=C/C=C(\CC(=O)O)C(=O)c1cccs1**

Energy above the relaxed shape: 473.9 kJ/mol

{"atoms": ["C", "C", "C", "C", "C", "C", "O", "O", "C", "O", "C", "C", "C", "C", "S", "H", "H", "H", "H", "H", "H", "H", "H", "H", "H"],
 "positions": [[-1.143, -0.623, -3.378], [-1.194, -0.889, -2.253], [-0.398, -0.363, -1.226], [-0.448, -0.521, 0.077], [-1.477, -1.601, 0.776], [-2.864, -1.028, 0.864], [-3.825, -1.624, 0.238], [-3.029, -0.088, 1.717], [0.192, 0.309, 1.245], [-0.521, 0.597, 2.283], [1.522, 0.802, 0.866], [2.059, 1.932, 1.623], [3.25, 2.108, 1.27], [3.674, 1.276, 0.26], [2.554, 0.274, -0.238], [-0.541, 0.128, -3.692], [-1.833, -1.169, -4.198], [-2.016, -1.689, -1.873], [0.198, 0.466, -1.427], [-1.149, -1.973, 1.746], [-1.453, -2.558, 0.084], [-2.166, 0.099, 2.104], [1.487, 2.224, 2.489], [3.985, 2.861, 1.705], [4.65, 1.217, -0.367]],
 "forces": [[-245.6, 82.3, -1635.9], [-407.6, -738.7, 1537.8], [65.5, 156.9, 116.0], [-230.4, -246.9, 539.9], [162.7, -98.4, -318.3], [-318.2, -479.1, -287.4], [323.7, 277.4, 210.0], [-110.1, 113.9, 58.7], [-190.6, 19.7, -131.8], [284.0, -91.3, -299.2], [-360.7, 263.5, 465.9], [-744.0, -392.5, 145.9], [905.9, 377.6, -62.8], [497.3, 114.0, -194.1], [-74.7, -320.7, -249.0], [186.4, 198.3, -146.8], [165.3, 150.0, 186.1], [195.0, 166.6, -75.7], [116.0, 129.2, -119.5], [22.1, 50.4, 10.0], [-42.7, 196.3, 129.9], [65.2, 58.9, 33.1], [8.7, 57.8, -13.1], [-113.8, -100.3, -57.6], [-159.4, 55.0, 157.8]]}

**C=C/C=C(\C=O)c1ccc(Cl)cc1**

Energy above the relaxed shape: 359.8 kJ/mol

{"atoms": ["C", "C", "C", "C", "C", "O", "C", "C", "C", "C", "Cl", "C", "C", "H", "H", "H", "H", "H", "H", "H", "H", "H"],
 "positions": [[-2.86, 2.397, -1.513], [-2.49, 1.499, -0.702], [-1.326, 0.91, -0.457], [-0.832, -0.157, 0.324], [-1.846, -0.694, 1.237], [-1.512, -1.569, 1.988], [0.49, -0.413, 0.381], [1.54, 0.448, 0.208], [2.906, 0.242, 0.137], [3.178, -1.195, 0.154], [4.987, -1.671, 0.288], [2.282, -2.112, 0.339], [0.929, -1.972, 0.368], [-2.199, 2.728, -2.28], [-3.982, 2.768, -1.682], [-3.445, 1.205, 0.036], [-0.664, 1.331, -1.156], [-2.89, -0.347, 1.154], [1.305, 1.555, 0.131], [3.666, 1.004, 0.1], [2.578, -3.241, 0.29], [0.178, -2.682, 0.483]],
 "forces": [[-345.2, 389.8, -440.4], [-741.8, -270.2, 623.1], [481.0, -275.9, 40.1], [-586.6, 459.6, -109.7], [74.1, -66.2, -68.5], [-44.2, -101.0, 137.9], [483.1, -683.1, -49.2], [-20.5, 422.2, -21.3], [-26.8, -437.1, 0.7], [541.4, 562.4, 36.9], [-197.9, 41.8, -35.0], [-219.3, -737.6, -38.9], [-57.6, 693.6, 58.7], [56.8, 52.9, -45.8], [263.7, -88.9, 79.6], [237.1, 45.1, -164.8], [174.4, 28.4, -70.4], [29.5, 7.2, 7.6], [-18.9, -125.4, 27.0], [-10.5, -6.0, -10.5], [0.8, 211.9, 31.4], [-72.8, -123.2, 11.2]]}

**CC#CC/N=C(/C)OC**

Energy above the relaxed shape: 738.0 kJ/mol

{"atoms": ["C", "C", "C", "C", "N", "C", "C", "O", "C", "H", "H", "H", "H", "H", "H", "H", "H", "H", "H", "H"],
 "positions": [[1.776, 0.877, -3.264], [0.477, 0.655, -2.5], [-0.313, 0.733, -1.746], [-1.575, 0.623, -0.704], [-1.322, -0.355, -0.057], [-0.679, -0.801, 0.85], [-0.772, -2.098, 1.821], [-0.148, 0.288, 1.306], [0.562, 0.288, 2.513], [2.19, -0.024, -3.436], [1.283, 1.352, -4.241], [2.464, 1.545, -2.974], [-2.411, 0.683, -1.592], [-1.58, 1.475, -0.157], [-1.036, -1.791, 2.784], [-1.382, -2.558, 1.351], [0.176, -2.39, 1.825], [1.119, 1.168, 2.508], [0.029, 0.001, 3.325], [1.274, -0.599, 2.56]],
 "forces": [[-679.8, 73.8, -282.0], [1341.7, 24.4, -965.5], [-1309.0, 122.1, 1157.2], [20.1, 763.5, -1144.5], [-388.3, -1461.2, 47.9], [-90.9, -7.2, 321.3], [454.8, 878.3, 139.9], [433.5, 293.0, 438.5], [264.9, -267.3, -202.0], [144.4, -275.1, -102.2], [164.8, -120.9, 132.1], [189.8, 234.9, 189.7], [91.6, -56.4, 230.8], [-34.6, 330.7, 146.1], [-72.8, 48.9, 119.5], [-716.5, -654.2, -498.5], [354.4, -215.2, 9.3], [60.5, 135.0, 68.0], [-226.4, 46.2, 254.3], [-2.0, 106.6, -60.2]]}

**C=C(/C=C/C(=O)OC)c1ccccc1**

Energy above the relaxed shape: 37.5 kJ/mol

{"atoms": ["C", "C", "C", "C", "C", "O", "O", "C", "C", "C", "C", "C", "C", "C", "H", "H", "H", "H", "H", "H", "H", "H", "H", "H", "H", "H"],
 "positions": [[-0.446, -0.018, -3.108], [-0.231, -0.015, -1.782], [-1.308, 0.346, -0.869], [-1.197, 0.376, 0.466], [-2.359, 0.756, 1.293], [-3.452, 1.06, 0.88], [-2.046, 0.723, 2.6], [-3.123, 1.078, 3.472], [1.095, -0.379, -1.214], [2.055, 0.606, -0.976], [3.292, 0.268, -0.438], [3.578, -1.057, -0.127], [2.603, -1.938, -0.38], [1.388, -1.704, -0.895], [0.339, -0.281, -3.802], [-1.414, 0.247, -3.51], [-2.265, 0.607, -1.308], [-0.277, 0.127, 0.976], [-3.957, 0.394, 3.34], [-2.72, 1.005, 4.476], [-3.458, 2.091, 3.264], [1.828, 1.636, -1.217], [4.03, 1.038, -0.264], [4.539, -1.32, 0.291], [2.842, -3.073, -0.117], [0.643, -2.468, -1.071]],
 "forces": [[-1.2, 0.2, 2.3], [-0.4, 5.2, -2.4], [-0.8, 0.0, -0.7], [-1.0, 0.3, 2.8], [0.9, -0.2, -1.3], [-0.4, 0.0, -0.1], [0.4, -0.6, 0.1], [-0.7, 0.0, -0.7], [-33.8, 21.0, -16.7], [-0.5, 1.2, -0.2], [23.0, 37.1, 3.6], [99.6, 218.4, 6.3], [129.2, -630.4, 145.2], [-171.0, 135.5, -87.1], [1.1, -0.2, -1.1], [-0.1, -0.4, -0.6], [-0.1, 0.0, 0.0], [0.2, 0.2, -0.2], [1.2, 1.4, 0.5], [-0.5, -0.1, 0.0], [-0.2, -0.9, 0.4], [0.5, -1.3, 0.3], [-1.6, 5.9, -1.3], [-12.7, -16.2, -2.5], [-48.7, 231.5, -53.7], [17.2, -7.8, 7.5]]}

**OC/C=C\C=C\CCl**

Energy above the relaxed shape: 26.7 kJ/mol

{"atoms": ["O", "C", "C", "C", "C", "C", "C", "Cl", "H", "H", "H", "H", "H", "H", "H", "H", "H"],
 "positions": [[-2.456, -1.344, 2.08], [-1.099, -1.052, 1.978], [-0.913, 0.442, 1.715], [-0.2, 0.92, 0.669], [0.433, 0.204, -0.425], [1.084, 0.782, -1.398], [1.785, 0.066, -2.463], [0.992, 0.454, -4.069], [-2.863, -1.093, 1.243], [-0.554, -1.641, 1.264], [-0.673, -1.293, 3.015], [-1.367, 1.115, 2.425], [-0.177, 1.967, 0.638], [0.398, -0.877, -0.375], [1.148, 1.886, -1.398], [1.661, -0.992, -2.348], [2.797, 0.328, -2.593]],
 "forces": [[-85.0, -43.9, -45.2], [96.5, 142.7, 217.1], [85.4, -148.8, -65.9], [-84.3, -56.2, 58.1], [-84.2, -120.0, 184.4], [93.5, 213.7, -77.2], [-136.3, -19.1, -75.9], [21.6, -5.2, 26.8], [-3.3, -8.3, 21.8], [2.8, -40.3, -40.0], [-44.6, 27.2, -138.9], [-3.0, 8.0, 2.9], [29.7, 141.5, -37.4], [-3.3, -10.7, -16.5], [-2.5, -62.6, -14.5], [13.5, -49.4, 3.2], [103.4, 31.4, -2.8]]}